Reaction enthalpies from bond strengths (computed, isolated molecules, 298.15 K, bond dissociation enthalpies in kJ/mol, machine-learned potential, ±2 kJ/mol):

CC(=O)Cc1ccc(N)s1 + F → CF + Nc1ccc(CC=O)s1: ΔH 90.0 kJ/mol
  broken: C-C in CC(=O)Cc1ccc(N)s1 355.8, F-H in F 570.3
  formed: C-F in CF 461.5, C-H in Nc1ccc(CC=O)s1 374.6